# Enthalpies of homolysis of CSc1cccc(S(=O)(=O)NCBr)c1 (calculated, isolated molecules, 298.15 K, ±0.6 kcal/mol)

bond	radicals formed	enthalpy of homolysis (kcal/mol)
C-Br	[CH2]NS(=O)(=O)c1cccc(SC)c1 + [Br]	67.0
C-S	[CH3] + O=S(=O)(NCBr)c1cccc([S])c1	69.7
N-S	CSc1cccc([S](=O)=O)c1 + [NH]CBr	74.8
C-S	CSc1c[c]ccc1 + O=[S](=O)NCBr	86.6
C-S	C[S] + O=S(=O)(NCBr)c1c[c]ccc1	87.7
C-N	CSc1cccc(S([NH])(=O)=O)c1 + [CH2]Br	90.3
C-H	[CH2]Sc1cccc(S(=O)(=O)NCBr)c1 + [H]	95.2
C-H	CSc1cccc(S(=O)(=O)N[CH]Br)c1 + [H]	97.2
N-H	CSc1cccc(S(=O)(=O)[N]CBr)c1 + [H]	105.3
C-H	CSc1c[c]cc(S(=O)(=O)NCBr)c1 + [H]	113.2
C-H	CSc1[c]ccc(S(=O)(=O)NCBr)c1 + [H]	113.3
C-H	CSc1[c]c(S(=O)(=O)NCBr)ccc1 + [H]	113.8
C-H	CSc1cc[c]c(S(=O)(=O)NCBr)c1 + [H]	115.1